Reaction enthalpies from bond strengths, calculated (isolated molecules, 298.15 K, bond dissociation enthalpies in kJ/mol, ±2 kJ/mol)

CC(C)(C)C(N)C(=O)OCCN + ammonia (N) → NCCOC(=O)C(N)N + isobutane (CC(C)C)
Broken: C-C in CC(C)(C)C(N)C(=O)OCCN 283.9, N-H in ammonia (N) 448.6
Formed: C-N in NCCOC(=O)C(N)N 291.4, C-H in isobutane (CC(C)C) 404.9
ΔH = 732.5 - 696.3 = 36.2 kJ/mol